## Conformers (computed, isolated molecules, atoms numbered as in the SMILES, hydrogens last, ±0.4 kJ/mol)

### NNc1nnnn1CO

conformer: shape | ΔE (kJ/mol)
1: H10-N1-N2-C3 86°; N1-N2-C3-N4 -128°; N6-N7-C8-O9 102°; N7-C8-O9-H15 65° | 0.0
2: H10-N1-N2-C3 -28°; N1-N2-C3-N4 -9°; N6-N7-C8-O9 113°; N7-C8-O9-H15 -70° | 1.5
3: H10-N1-N2-C3 84°; N1-N2-C3-N4 -17°; N6-N7-C8-O9 -98°; N7-C8-O9-H15 68° | 9.3
4: H10-N1-N2-C3 160°; N1-N2-C3-N4 149°; N6-N7-C8-O9 129°; N7-C8-O9-H15 75° | 9.4
5: H10-N1-N2-C3 -29°; N1-N2-C3-N4 -9°; N6-N7-C8-O9 122°; N7-C8-O9-H15 172° | 11.7

### CCN1CC[C@@H](C(C)C)CC1=O

1: C1-C2-N3-C4 81°; C5-C6-C7-C8 176° | 0.0
2: C1-C2-N3-C4 -91°; C5-C6-C7-C8 -60° | 0.0
3: C1-C2-N3-C4 83°; C5-C6-C7-C8 52° | 1.1
4: C1-C2-N3-C4 -92°; C5-C6-C7-C8 -173° | 1.3
5: C1-C2-N3-C4 -81°; C5-C6-C7-C8 -162° | 10.3

### CC(C)(C)/C=C/C=C/C=C/c1ccccc1

1: C1-C2-C5-C6 0°; C5-C6-C7-C8 180°; C7-C8-C9-C10 180°; C9-C10-C11-C12 176° | 0.0
2: C1-C2-C5-C6 -124°; C5-C6-C7-C8 179°; C7-C8-C9-C10 179°; C9-C10-C11-C12 169° | 0.2
3: C1-C2-C5-C6 122°; C5-C6-C7-C8 -30°; C7-C8-C9-C10 179°; C9-C10-C11-C12 0° | 13.3
4: C1-C2-C5-C6 -119°; C5-C6-C7-C8 -179°; C7-C8-C9-C10 -17°; C9-C10-C11-C12 180° | 14.3
5: C1-C2-C5-C6 -122°; C5-C6-C7-C8 33°; C7-C8-C9-C10 30°; C9-C10-C11-C12 12° | 26.6

### CC(C)(C)/C=C/C=C\C=C\c1ccccc1

1: C1-C2-C5-C6 121°; C5-C6-C7-C8 180°; C7-C8-C9-C10 -180°; C9-C10-C11-C12 5° | 0.0
2: C1-C2-C5-C6 2°; C5-C6-C7-C8 -41°; C7-C8-C9-C10 173°; C9-C10-C11-C12 178° | 11.5

### CN(C)/C(=N/c1snnc1C(=O)O)[C@@H]1CCC[C@@H]2NCNC[C@H]21

1: C1-N2-C4-N5 159°; C4-N5-C6-S7 109°; N9-C10-C11-O12 -179°; C10-C11-O13-H30 0°; N2-C4-C14-C15 92°; C4 on C14 equatorial; N19 on C18 equatorial; C22 on C23 equatorial; C17 on C18 equatorial; C14 on C23 equatorial; hydrogen bond O13-H···N9 2.07 Å | 0.0
2: C1-N2-C4-N5 156°; C4-N5-C6-S7 110°; N9-C10-C11-O12 -178°; C10-C11-O13-H30 0°; N2-C4-C14-C15 94°; C4 on C14 equatorial; N19 on C18 equatorial; C22 on C23 equatorial; C17 on C18 equatorial; C14 on C23 equatorial; hydrogen bond O13-H···N9 2.07 Å | 3.5
3: C1-N2-C4-N5 5°; C4-N5-C6-S7 -76°; N9-C10-C11-O12 180°; C10-C11-O13-H30 180°; N2-C4-C14-C15 -95°; C4 on C14 equatorial; N19 on C18 equatorial; C22 on C23 equatorial; C17 on C18 equatorial; C14 on C23 equatorial | 12.8
4: C1-N2-C4-N5 -161°; C4-N5-C6-S7 -112°; N9-C10-C11-O12 -158°; C10-C11-O13-H30 177°; N2-C4-C14-C15 -134°; C4 on C14 equatorial; N19 on C18 equatorial; C22 on C23 equatorial; C17 on C18 equatorial; C14 on C23 equatorial | 13.5
5: C1-N2-C4-N5 0°; C4-N5-C6-S7 113°; N9-C10-C11-O12 -15°; C10-C11-O13-H30 -179°; N2-C4-C14-C15 -91°; C4 on C14 equatorial; N19 on C18 equatorial; C22 on C23 equatorial; C17 on C18 equatorial; C14 on C23 equatorial | 21.1

### CN(C)/C(=N/c1snnc1C(=O)O)[C@@H]1CCC[C@H]2NCNC[C@@H]21

1: C1-N2-C4-N5 9°; C4-N5-C6-S7 -129°; N9-C10-C11-O12 178°; C10-C11-O13-H30 0°; N2-C4-C14-C15 39°; hydrogen bond O13-H···N9 2.06 Å | 0.0
2: C1-N2-C4-N5 -153°; C4-N5-C6-S7 -117°; N9-C10-C11-O12 172°; C10-C11-O13-H30 180°; N2-C4-C14-C15 43° | 7.7
3: C1-N2-C4-N5 153°; C4-N5-C6-S7 110°; N9-C10-C11-O12 -170°; C10-C11-O13-H30 -180°; N2-C4-C14-C15 78° | 12.7
4: C1-N2-C4-N5 153°; C4-N5-C6-S7 106°; N9-C10-C11-O12 -177°; C10-C11-O13-H30 -180°; N2-C4-C14-C15 79° | 14.4
5: C1-N2-C4-N5 -3°; C4-N5-C6-S7 88°; N9-C10-C11-O12 7°; C10-C11-O13-H30 -179°; N2-C4-C14-C15 -146° | 21.7